Computed bond dissociation enthalpy by substituent (isolated molecules, 298.15 K, machine-learned potential, ±0.02 eV):

substituent	molecule	product	bond dissociation enthalpy (eV)
methyl	CCC(N)CS(C)(=O)=O	CCC([NH])CS(C)(=O)=O + [H]	4.370
H	CC(N)CS(C)(=O)=O	CC([NH])CS(C)(=O)=O + [H]	4.372
acetoxy	CC(=O)OCC(N)CS(C)(=O)=O	CC(=O)OCC([NH])CS(C)(=O)=O + [H]	4.413
acetamido	CC(=O)NCC(N)CS(C)(=O)=O	CC(=O)NCC([NH])CS(C)(=O)=O + [H]	4.417
bromo	CS(=O)(=O)CC(N)CBr	CS(=O)(=O)CC([NH])CBr + [H]	4.430

substituent	molecule	product	bond dissociation enthalpy (eV)
vinyl	C=CCNC(=O)NCC(C)C	C=C[CH]NC(=O)NCC(C)C + [H]	3.454
dimethylamino	CC(C)CNC(=O)NCN(C)C	CC(C)CNC(=O)N[CH]N(C)C + [H]	4.037
isopropyl	CC(C)CNC(=O)NCC(C)C	CC(C)[CH]NC(=O)NCC(C)C + [H]	4.054
hydroxy	CC(C)CNC(=O)NCO	CC(C)CNC(=O)N[CH]O + [H]	4.126
acetoxy	CC(=O)OCNC(=O)NCC(C)C	CC(=O)O[CH]NC(=O)NCC(C)C + [H]	4.288

substituent	molecule	product	bond dissociation enthalpy (eV)
cyclopropyl	COC(=O)c1nccc(C2CC2)n1	COC(=O)c1n[c]cc(C2CC2)n1 + [H]	4.639
methoxycarbonyl	COC(=O)c1ccnc(C(=O)OC)n1	COC(=O)c1c[c]nc(C(=O)OC)n1 + [H]	4.656
formyl	COC(=O)c1nccc(C=O)n1	COC(=O)c1n[c]cc(C=O)n1 + [H]	4.662
carboxy	COC(=O)c1nccc(C(=O)O)n1	COC(=O)c1n[c]cc(C(=O)O)n1 + [H]	4.688
fluoro	COC(=O)c1nccc(F)n1	COC(=O)c1n[c]cc(F)n1 + [H]	4.694